Reaction enthalpies from bond strengths (computed, isolated molecules, 298.15 K, bond dissociation enthalpies in kcal/mol, machine-learned potential, ±0.5 kcal/mol)

CCc1cc(OC)[nH]n1 + CCl → CCCc1cc(OC)[nH]n1 + Cl; broken C-H in CCc1cc(OC)[nH]n1 101.5, C-Cl in CCl 83.6; formed C-C in CCCc1cc(OC)[nH]n1 89.8, H-Cl in Cl 103.0; ΔH 185.1 - 192.8 = -7.7 kcal/mol